Conformers (calculated, gas phase, atoms numbered as in the SMILES, hydrogens last, machine-learned potential, ±0.4 kJ/mol)

**Nc1ccc([C@H]2C(=O)N[C@@H]2OC(F)(F)F)cc1**

{"conformer": "1", "shape": "H18-N1-C2-C3 157°; C4-C5-C6-C7 -28°; N9-C10-O11-C12 87°; C10-O11-C12-F13 -55°", "delta_e_kj_per_mol": 0.0}
{"conformer": "2", "shape": "H18-N1-C2-C3 -27°; C4-C5-C6-C7 -151°; N9-C10-O11-C12 89°; C10-O11-C12-F13 -53°", "delta_e_kj_per_mol": 0.2}
{"conformer": "3", "shape": "H18-N1-C2-C3 -156°; C4-C5-C6-C7 157°; N9-C10-O11-C12 168°; C10-O11-C12-F13 176°", "delta_e_kj_per_mol": 2.1}

**Nc1ccc([C@H]2NC(=O)[C@H]2[C@H]2CO2)cc1**

{"conformer": "1", "shape": "H16-N1-C2-C3 -26°; C4-C5-C6-N7 -30°; C8-C10-C11-C12 -41°", "delta_e_kj_per_mol": 0.0}
{"conformer": "2", "shape": "H16-N1-C2-C3 -157°; C4-C5-C6-N7 149°; C8-C10-C11-C12 -42°", "delta_e_kj_per_mol": 0.2}
{"conformer": "3", "shape": "H16-N1-C2-C3 -157°; C4-C5-C6-N7 159°; C8-C10-C11-C12 -174°", "delta_e_kj_per_mol": 9.3}
{"conformer": "4", "shape": "H16-N1-C2-C3 -157°; C4-C5-C6-N7 -23°; C8-C10-C11-C12 -171°", "delta_e_kj_per_mol": 9.3}

**Nc1ccc([C@H]2NC(=O)[C@@H]2[C@H]2CO2)cc1**

{"conformer": "1", "shape": "H16-N1-C2-C3 -27°; C4-C5-C6-N7 -32°; C8-C10-C11-C12 105°", "delta_e_kj_per_mol": 0.0}
{"conformer": "2", "shape": "H16-N1-C2-C3 -156°; C4-C5-C6-N7 152°; C8-C10-C11-C12 106°", "delta_e_kj_per_mol": 0.3}

**Nc1ccc([C@H]2NC(=O)[C@H]2C=O)cc1**

{"conformer": "1", "shape": "H15-N1-C2-C3 -157°; C4-C5-C6-N7 -17°; C8-C10-C11-O12 -130°", "delta_e_kj_per_mol": 0.0}
{"conformer": "2", "shape": "H15-N1-C2-C3 -25°; C4-C5-C6-N7 166°; C8-C10-C11-O12 -128°", "delta_e_kj_per_mol": 0.7}
{"conformer": "3", "shape": "H15-N1-C2-C3 -26°; C4-C5-C6-N7 -30°; C8-C10-C11-O12 5°", "delta_e_kj_per_mol": 5.0}

**Nc1ccc([C@H]2NC(=O)[C@H]2N)cc1**

{"conformer": "1", "shape": "H14-N1-C2-C3 157°; C4-C5-C6-N7 -25°; C8-C10-N11-H21 -73°", "delta_e_kj_per_mol": 0.0}
{"conformer": "2", "shape": "H14-N1-C2-C3 157°; C4-C5-C6-N7 -25°; C8-C10-N11-H21 -180°", "delta_e_kj_per_mol": 2.4}

**Nc1ccc([C@H]2NC(=O)[C@@H]2N)cc1**

{"conformer": "1", "shape": "H14-N1-C2-C3 -157°; C4-C5-C6-N7 -32°; C8-C10-N11-H21 84°", "delta_e_kj_per_mol": 0.0}
{"conformer": "2", "shape": "H14-N1-C2-C3 27°; C4-C5-C6-N7 -30°; C8-C10-N11-H21 85°", "delta_e_kj_per_mol": 0.2}
{"conformer": "3", "shape": "H14-N1-C2-C3 -27°; C4-C5-C6-N7 -36°; C8-C10-N11-H21 -175°", "delta_e_kj_per_mol": 5.3}